A distorted molecule: computed positions (Å) and forces (eV/Å, ±0.009); atoms in the order of the SMILES, hydrogens last

N#Cc1ccc(CC(=S)B(O)O)cc1

Energy above the relaxed shape: 0.812 eV

atom	x (Å)	y (Å)	z (Å)	Fx (eV/Å)	Fy (eV/Å)	Fz (eV/Å)
N1	2.241	4.778	0.216	0.011	0.015	0.005
C2	1.596	3.818	0.157	-0.002	-0.001	0.002
C3	0.796	2.630	0.081	-0.006	0.007	-0.032
C4	0.244	2.241	-1.141	0.000	-0.010	0.011
C5	-0.527	1.092	-1.209	0.010	0.031	-0.001
C6	-0.763	0.324	-0.068	-0.023	-0.032	0.010
C7	-1.593	-0.936	-0.174	0.012	-0.018	-0.010
C8	-0.730	-2.055	-0.704	0.004	-0.089	-0.586
S9	-0.758	-2.496	-2.271	-0.053	0.019	-0.111
B10	0.261	-2.809	0.288	-0.547	0.027	-3.178
O11	0.046	-2.416	1.507	3.800	-2.793	5.817
O12	1.145	-3.725	-0.163	0.130	-0.033	0.502
C13	-0.204	0.718	1.146	0.007	0.027	0.009
C14	0.571	1.867	1.226	0.001	-0.023	0.038
H15	0.421	2.839	-2.023	0.004	0.005	-0.005
H16	-0.951	0.784	-2.155	-0.005	-0.008	-0.007
H17	-1.965	-1.208	0.813	-0.017	0.018	-0.023
H18	-2.432	-0.772	-0.847	-0.006	0.007	-0.012
H19	0.787	-3.033	2.137	-3.259	2.790	-2.371
H20	1.060	-3.829	-1.118	-0.053	0.035	-0.022
H21	-0.372	0.117	2.029	-0.004	0.027	-0.018
H22	1.002	2.175	2.168	-0.008	0.001	-0.015